# Vibrations, calculated (gas phase, harmonic)

## O=C(O)/C=C\[C@@H](O)F, C4H5FO3

Frequencies (harmonic, cm-1): 31, 87, 220, 246, 280, 406, 487, 516, 623, 637, 718, 734, 782, 831, 904, 938, 1004, 1024, 1179, 1202, 1256, 1348, 1372, 1399, 1460, 1518, 1703, 1780, 3112, 3177, 3209, 3604, 3769
Zero-point energy: 59.4 kcal/mol
Entropy at 298.15 K (vibrations below 60 cm^-1 counted as 60): 362.5 J/(mol K)
Rotational constants (GHz): 3.786, 1.398, 1.262

## CC[C@@H](O)OC, C4H10O2

Frequencies (harmonic, cm-1): 105, 115, 175, 213, 256, 300, 330, 451, 520, 588, 777, 892, 959, 1052, 1082, 1109, 1134, 1179, 1187, 1229, 1268, 1326, 1367, 1411, 1417, 1445, 1480, 1486, 1499, 1506, 1518, 1523, 3015, 3019, 3038, 3044, 3093, 3094, 3116, 3139, 3150, 3814
Zero-point energy: 89.2 kcal/mol
Entropy at 298.15 K (vibrations below 60 cm^-1 counted as 60): 354.0 J/(mol K)
Rotational constants (GHz): 5.121, 2.619, 1.888